Effects of one substituent, calculated (gas phase, 298.15 K, ±0.5 kcal/mol)

Hydrolysis of the C(=O)-O bond with O

| substituent | molecule | product | reaction enthalpy (kcal/mol) |
| --- | --- | --- | --- |
| nitro | O=C(O)COC(=O)C[N+](=O)[O-] | O=C(O)CO + O=C(O)C[N+](=O)[O-] | 1.5 |
| isopropyl | CC(C)CC(=O)OCC(=O)O | CC(C)CC(=O)O + O=C(O)CO | 1.6 |
| azidocarbonyl | [N-]=[N+]=NC(=O)CC(=O)OCC(=O)O | O=C(O)CO + [N-]=[N+]=NC(=O)CC(=O)O | 1.6 |
| peroxycarboxy | O=C(O)COC(=O)CC(=O)OO | O=C(O)CC(=O)OO + O=C(O)CO | 1.6 |
| bromo | O=C(O)COC(=O)CBr | O=C(O)CBr + O=C(O)CO | 1.9 |
| methylsulfonyl | CS(=O)(=O)CC(=O)OCC(=O)O | CS(=O)(=O)CC(=O)O + O=C(O)CO | 2.1 |
| acetyl | CC(=O)CC(=O)OCC(=O)O | CC(=O)CC(=O)O + O=C(O)CO | 2.1 |
| aminomethyl | NCCC(=O)OCC(=O)O | NCCC(=O)O + O=C(O)CO | 2.6 |

Proton affinity

| substituent | molecule | product | proton affinity (kcal/mol) |
| --- | --- | --- | --- |
| hydroxy | COCC(N)O | COCC([NH3+])O | 218.4 |
| carboxy | COCC(N)C(=O)O | COCC([NH3+])C(=O)O | 220.5 |
| fluoromethyl | COCC(N)CF | COCC([NH3+])CF | 221.5 |
| H | COCCN | COCC[NH3+] | 222.6 |
| methyl | COCC(C)N | COCC(C)[NH3+] | 225.1 |
| propargyl | C#CCC(N)COC | C#CCC([NH3+])COC | 225.9 |
| 2-oxopropyl | COCC(N)CC(C)=O | COCC([NH3+])CC(C)=O | 232.0 |
| aminomethyl | COCC(N)CN | COCC([NH3+])CN | 233.2 |

| substituent | molecule | product | proton affinity (kcal/mol) |
| --- | --- | --- | --- |
| bromo | C=C(C)CC(N)(O)Br | C=C(C)CC([NH3+])(O)Br | 210.6 |
| carboxy | C=C(C)CC(N)(O)C(=O)O | C=C(C)CC([NH3+])(O)C(=O)O | 216.8 |
| H | C=C(C)CC(N)O | C=C(C)CC([NH3+])O | 217.6 |
| cyclopropyl | C=C(C)CC(N)(O)C1CC1 | C=C(C)CC([NH3+])(O)C1CC1 | 222.9 |
| methoxymethyl | C=C(C)CC(N)(O)COC | C=C(C)CC([NH3+])(O)COC | 225.1 |
| 2-hydroxyethyl | C=C(C)CC(N)(O)CCO | C=C(C)CC([NH3+])(O)CCO | 229.0 |